Computed conformers (gas phase, atoms numbered as in the SMILES, hydrogens last, from a machine-learned potential, ±0.4 kJ/mol)

O=C(Cc1ccccc1)N1CC[C@@H]2COCCCC[C@@H]21:

| conformer | shape | ΔE (kJ/mol) |
| --- | --- | --- |
| 1 | O1-C2-C3-C4 -98°; C2-C3-C4-C5 48°; O1-C2-N10-C11 -177° | 0.0 |
| 2 | O1-C2-C3-C4 89°; C2-C3-C4-C5 -45°; O1-C2-N10-C11 4° | 2.1 |
| 3 | O1-C2-C3-C4 100°; C2-C3-C4-C5 133°; O1-C2-N10-C11 -174° | 4.0 |
| 4 | O1-C2-C3-C4 -94°; C2-C3-C4-C5 48°; O1-C2-N10-C11 6° | 5.1 |
| 5 | O1-C2-C3-C4 -99°; C2-C3-C4-C5 41°; O1-C2-N10-C11 6° | 5.2 |

O=C(Cc1ccccc1)c1c[nH]c2ccccc12:

| conformer | shape | ΔE (kJ/mol) |
| --- | --- | --- |
| 1 | O1-C2-C3-C4 107°; C2-C3-C4-C5 -48°; O1-C2-C10-C11 -178° | 0.0 |
| 2 | O1-C2-C3-C4 111°; C2-C3-C4-C5 -47°; O1-C2-C10-C11 -177° | 0.1 |
| 3 | O1-C2-C3-C4 1°; C2-C3-C4-C5 89°; O1-C2-C10-C11 -180° | 6.1 |

O=C(Cc1ccccc1)c1ccc2[nH]ccc2n1:

| conformer | shape | ΔE (kJ/mol) |
| --- | --- | --- |
| 1 | O1-C2-C3-C4 -96°; C2-C3-C4-C5 73°; O1-C2-C10-C11 7° | 0.0 |
| 2 | O1-C2-C3-C4 97°; C2-C3-C4-C5 110°; O1-C2-C10-C11 -6° | 0.1 |
| 3 | O1-C2-C3-C4 -95°; C2-C3-C4-C5 77°; O1-C2-C10-C11 9° | 0.1 |

O=C(Cc1ccccc1)c1cccc2nnccc12:

| conformer | shape | ΔE (kJ/mol) |
| --- | --- | --- |
| 1 | O1-C2-C3-C4 -96°; C2-C3-C4-C5 46°; O1-C2-C10-C11 161° | 0.0 |
| 2 | O1-C2-C3-C4 116°; C2-C3-C4-C5 128°; O1-C2-C10-C11 160° | 0.5 |
| 3 | O1-C2-C3-C4 110°; C2-C3-C4-C5 120°; O1-C2-C10-C11 151° | 0.9 |
| 4 | O1-C2-C3-C4 99°; C2-C3-C4-C5 101°; O1-C2-C10-C11 145° | 1.1 |
| 5 | O1-C2-C3-C4 -101°; C2-C3-C4-C5 80°; O1-C2-C10-C11 -143° | 1.2 |

O=C(Cc1ccccc1)c1ccccc1C(F)(F)F:

| conformer | shape | ΔE (kJ/mol) |
| --- | --- | --- |
| 1 | O1-C2-C3-C4 106°; C2-C3-C4-C5 105°; O1-C2-C10-C11 -56°; C14-C15-C16-F17 149° | 0.0 |
| 2 | O1-C2-C3-C4 104°; C2-C3-C4-C5 111°; O1-C2-C10-C11 -98°; C14-C15-C16-F17 100° | 3.8 |
| 3 | O1-C2-C3-C4 103°; C2-C3-C4-C5 112°; O1-C2-C10-C11 -102°; C14-C15-C16-F17 -21° | 3.9 |
| 4 | O1-C2-C3-C4 127°; C2-C3-C4-C5 -67°; O1-C2-C10-C11 132°; C14-C15-C16-F17 -99° | 5.0 |

O=C(Cc1ccccc1)c1ccncn1:

| conformer | shape | ΔE (kJ/mol) |
| --- | --- | --- |
| 1 | O1-C2-C3-C4 99°; C2-C3-C4-C5 106°; O1-C2-C10-C11 -11° | 0.0 |
| 2 | O1-C2-C3-C4 -98°; C2-C3-C4-C5 75°; O1-C2-C10-C11 8° | 0.1 |
| 3 | O1-C2-C3-C4 0°; C2-C3-C4-C5 89°; O1-C2-C10-C11 0° | 4.8 |
| 4 | O1-C2-C3-C4 99°; C2-C3-C4-C5 -45°; O1-C2-C10-C11 -160° | 22.9 |
| 5 | O1-C2-C3-C4 103°; C2-C3-C4-C5 137°; O1-C2-C10-C11 -170° | 23.1 |